**Tautomeric equilibria, computed (isolated molecules, 298.15 K, from a machine-learned potential, ±1.5 kJ/mol)**

{"tautomer_a": "C=C(O)C1OC1C#N", "tautomer_b": "CC(=O)C1OC1C#N", "delta_h_a_to_b_kj_per_mol": -37.3, "delta_g_a_to_b_kj_per_mol": -40.5}
{"tautomer_a": "CC(O)=C1OC1C#N", "tautomer_b": "CC(=O)C1OC1C#N", "delta_h_a_to_b_kj_per_mol": -88.5, "delta_g_a_to_b_kj_per_mol": -87.5}
{"tautomer_a": "CC(O)=C1OC1C(=O)O", "tautomer_b": "CC(=O)C1OC1C(=O)O", "delta_h_a_to_b_kj_per_mol": -88.5, "delta_g_a_to_b_kj_per_mol": -89.0}
{"tautomer_a": "C=C(O)C1OC1C(=O)O", "tautomer_b": "CC(=O)C1OC1C(=O)O", "delta_h_a_to_b_kj_per_mol": -39.9, "delta_g_a_to_b_kj_per_mol": -44.5}
{"tautomer_a": "CC(=O)C1OC1=C(O)O", "tautomer_b": "CC(=O)C1OC1C(=O)O", "delta_h_a_to_b_kj_per_mol": -159.7, "delta_g_a_to_b_kj_per_mol": -155.6}
{"tautomer_a": "CC(O)=C1OC1=C(O)O", "tautomer_b": "CC(=O)C1OC1C(=O)O", "delta_h_a_to_b_kj_per_mol": -243.9, "delta_g_a_to_b_kj_per_mol": -239.5}
{"tautomer_a": "CC(O)=C1OC1O", "tautomer_b": "CC(=O)C1OC1O", "delta_h_a_to_b_kj_per_mol": -99.0, "delta_g_a_to_b_kj_per_mol": -95.7}
{"tautomer_a": "C=C(O)C1OC1O", "tautomer_b": "CC(=O)C1OC1O", "delta_h_a_to_b_kj_per_mol": -44.8, "delta_g_a_to_b_kj_per_mol": -47.4}
{"tautomer_a": "COC(O)=C1OC1C", "tautomer_b": "COC(=O)C1OC1C", "delta_h_a_to_b_kj_per_mol": -164.4, "delta_g_a_to_b_kj_per_mol": -162.1}
{"tautomer_a": "CSC1OC1=CO", "tautomer_b": "CSC1OC1C=O", "delta_h_a_to_b_kj_per_mol": -75.0, "delta_g_a_to_b_kj_per_mol": -73.9}
{"tautomer_a": "N=C(O)C1OC1C1CC1", "tautomer_b": "NC(=O)C1OC1C1CC1", "delta_h_a_to_b_kj_per_mol": -52.5, "delta_g_a_to_b_kj_per_mol": -53.3}
{"tautomer_a": "NC(O)=C1OC1C1CC1", "tautomer_b": "NC(=O)C1OC1C1CC1", "delta_h_a_to_b_kj_per_mol": -164.4, "delta_g_a_to_b_kj_per_mol": -161.0}
{"tautomer_a": "NC(O)=C1OC1CCl", "tautomer_b": "NC(=O)C1OC1CCl", "delta_h_a_to_b_kj_per_mol": -161.1, "delta_g_a_to_b_kj_per_mol": -158.7}
{"tautomer_a": "N=C(O)C1OC1CCl", "tautomer_b": "NC(=O)C1OC1CCl", "delta_h_a_to_b_kj_per_mol": -53.0, "delta_g_a_to_b_kj_per_mol": -53.7}
{"tautomer_a": "NC(O)=C1OC1F", "tautomer_b": "NC(=O)C1OC1F", "delta_h_a_to_b_kj_per_mol": -162.8, "delta_g_a_to_b_kj_per_mol": -160.5}
{"tautomer_a": "N=C(O)C1OC1F", "tautomer_b": "NC(=O)C1OC1F", "delta_h_a_to_b_kj_per_mol": -54.9, "delta_g_a_to_b_kj_per_mol": -55.7}